# Computed reaction enthalpies from bond strengths (gas phase, 298.15 K, bond dissociation enthalpies in kcal/mol, ±0.5 kcal/mol)

C=CC(C#N)OC#N + C → COC#N + C=CCC#N: ΔH -1.7 kcal/mol
  broken: O-C in C=CC(C#N)OC#N 39.5, C-H in C 104.7
  formed: O-C in COC#N 64.2, C-H in C=CCC#N 81.7